Distorted molecules, computed positions (Å) and forces (eV/Å, ±0.009). Atoms in the order of the SMILES, hydrogens last

**C=CNC(=S)Nc1ccc(F)cc1**

Energy above the relaxed shape: 3.344 eV

22
positions, forces
C 1.087 0.041 3.420 2.250 -1.242 8.364
C 1.104 -1.037 2.751 -1.720 0.480 -4.864
N 0.694 -0.815 1.390 0.974 -6.262 0.805
C 0.698 -1.908 0.470 1.790 0.678 6.742
S 1.168 -3.513 0.838 -0.330 1.214 -0.100
N 0.334 -1.556 -0.663 -1.791 0.695 -9.671
C -0.293 -0.296 -1.269 8.551 -4.105 -1.780
C -1.252 0.138 -0.618 -10.138 5.458 5.561
C -1.888 1.401 -1.001 0.442 -0.211 1.816
C -1.254 2.182 -1.939 -3.187 -0.260 0.120
F -1.882 3.261 -2.400 -0.079 0.871 0.223
C -0.252 1.704 -2.669 4.650 -2.995 -2.352
C 0.358 0.465 -2.273 -0.269 -0.131 -0.276
H 1.387 -0.254 4.575 -0.800 1.594 -2.746
H 1.019 1.018 3.164 -0.491 2.564 -0.940
H 1.260 -2.005 3.084 0.212 -1.527 0.267
H 0.642 0.096 1.094 -0.155 2.129 -0.964
H 0.481 -2.326 -1.361 -0.419 1.104 0.878
H -1.743 -0.269 0.328 1.053 -0.123 -1.674
H -2.748 1.860 -0.440 0.942 -0.882 -0.644
H 0.129 2.122 -3.635 -0.464 0.172 1.352
H 1.296 0.019 -2.677 -1.017 0.781 -0.112

**COc1ccc(/N=C\C=C\NC(C)=O)cc1**

Energy above the relaxed shape: 0.509 eV

30
positions, forces
C 3.590 3.759 -1.708 -2.381 1.486 0.182
O 2.216 3.356 -2.005 1.609 0.379 -0.061
C 1.513 2.864 -0.965 -0.669 -0.091 -0.088
C 0.214 2.463 -1.266 0.136 0.026 -0.326
C -0.598 1.962 -0.265 -2.717 -0.820 -1.613
C -0.200 1.806 1.036 1.038 0.322 0.780
N -1.053 1.321 2.079 0.495 -0.731 -0.990
C -1.471 0.094 1.967 0.626 1.392 -0.384
C -1.179 -0.920 0.972 0.255 0.608 0.139
C -1.751 -2.129 1.064 0.222 0.656 0.442
N -1.483 -3.149 0.203 -1.723 -1.398 1.800
C -2.076 -4.398 0.338 -0.733 1.397 0.183
C -1.674 -5.356 -0.717 -0.821 -0.448 -0.928
O -2.898 -4.577 1.211 0.210 -0.610 -0.070
C 1.108 2.243 1.310 -0.469 -0.525 2.395
C 1.949 2.760 0.346 -0.023 -0.073 -0.150
H 3.974 4.141 -2.632 0.305 -0.114 -0.381
H 4.130 2.959 -1.298 0.881 -1.181 0.316
H 3.560 4.590 -0.976 0.086 -0.388 -0.310
H -0.116 2.538 -2.304 -0.023 -0.004 0.444
H -1.651 1.635 -0.557 1.474 0.498 0.464
H -2.120 -0.161 2.751 -0.932 -0.735 0.957
H -0.458 -0.669 0.207 -0.028 -0.122 -0.141
H -2.428 -2.358 1.874 -0.087 -0.169 -0.150
H -0.894 -3.027 -0.534 1.868 0.611 -2.141
H -2.306 -6.235 -0.676 -0.181 0.007 0.028
H -1.715 -4.940 -1.741 -0.052 -0.002 0.639
H -0.687 -5.686 -0.544 1.271 -0.311 0.185
H 1.432 2.162 2.392 -0.184 0.176 -1.473
H 2.929 3.070 0.615 0.550 0.167 0.249

**CC#C/C=C/[C@H]1C[C@H]1c1cccs1**

Energy above the relaxed shape: 0.368 eV

25
positions, forces
C -0.609 3.579 -3.562 1.594 0.225 0.494
C -0.446 3.081 -2.201 0.006 -0.290 0.920
C -0.342 2.672 -1.059 0.097 -0.348 -0.059
C -0.191 2.149 0.287 0.405 2.989 -0.258
C -0.382 0.891 0.628 -0.821 -1.893 -1.691
C -0.279 0.388 1.971 1.490 0.741 2.167
C -1.131 -0.719 2.498 0.694 -0.018 -0.937
C 0.315 -1.018 2.242 -0.275 0.293 -0.280
C 0.757 -1.889 1.138 -1.343 -0.408 -0.651
C 0.027 -2.891 0.506 0.582 0.604 0.793
C 0.727 -3.498 -0.572 -0.428 0.071 0.637
C 1.949 -2.923 -0.743 0.705 -0.290 -1.305
S 2.230 -1.627 0.328 0.449 -0.086 0.025
H -0.150 4.574 -3.639 -0.288 -0.232 -0.075
H -1.628 3.620 -3.816 -1.240 0.155 -0.428
H -0.085 2.927 -4.254 -0.040 -0.063 -0.128
H 0.083 2.951 1.046 -0.359 -1.279 -0.802
H -0.659 0.156 -0.196 0.367 0.931 1.152
H 0.074 1.163 2.727 -0.623 -1.073 -1.029
H -1.472 -0.669 3.484 -0.348 0.085 1.275
H -1.824 -1.113 1.807 -0.660 -0.417 -0.612
H 0.926 -1.093 3.112 0.329 0.188 0.511
H -0.938 -3.176 0.889 -0.121 -0.147 -0.139
H 0.319 -4.338 -1.112 0.225 0.061 -0.213
H 2.680 -3.171 -1.527 -0.396 0.200 0.632

**O=C(O)C/N=C/Br**

Energy above the relaxed shape: 1.705 eV

11
positions, forces
O 1.410 -0.912 2.183 1.226 -0.586 4.337
C 1.191 -0.738 1.064 -3.696 1.004 -1.752
O 1.999 -0.905 0.094 0.753 -0.249 -3.634
C -0.253 -0.310 0.626 -2.330 -2.171 5.475
N -0.373 0.095 -0.607 -0.601 3.890 -8.404
C -1.055 1.107 -1.130 2.529 -3.872 3.007
Br -1.040 1.611 -2.896 0.044 -0.077 -0.229
H 1.415 -0.763 -0.720 1.169 -0.050 0.800
H -0.636 0.480 1.428 0.416 -1.986 -1.081
H -0.905 -1.408 0.550 1.601 2.798 1.163
H -1.615 1.640 -0.418 -1.110 1.300 0.318

**O=C(Cc1ccccc1)[N+](=O)[O-]**

Energy above the relaxed shape: 0.198 eV

19
positions, forces
O 0.834 2.925 1.068 0.064 1.786 -0.366
C 0.626 1.813 1.337 0.545 -1.776 0.134
C 1.408 0.583 0.897 -1.189 1.024 -0.544
C 0.538 -0.144 -0.094 -0.343 -0.800 -0.375
C 0.427 0.329 -1.404 0.303 -0.373 1.182
C -0.323 -0.329 -2.322 -1.998 -1.843 -0.760
C -1.037 -1.508 -1.966 0.713 0.450 0.403
C -0.914 -2.006 -0.654 -1.095 -0.019 -1.460
C -0.172 -1.305 0.257 1.157 0.519 1.341
N -0.577 1.491 2.258 -0.227 -0.045 0.315
O -1.476 2.305 2.321 0.184 -0.120 -0.126
O -0.485 0.451 2.899 -0.055 0.073 -0.072
H 2.313 0.943 0.433 0.210 0.060 -0.003
H 1.596 -0.012 1.746 0.374 -0.748 0.885
H 0.952 1.185 -1.695 0.703 1.220 -0.296
H -0.474 0.045 -3.325 0.277 0.127 -0.019
H -1.656 -2.026 -2.696 0.185 0.176 0.154
H -1.490 -2.886 -0.368 0.328 0.195 0.007
H -0.075 -1.661 1.288 -0.136 0.094 -0.401

**C[C@H]1CC[C@@H]1[S@](C)=O**

Energy above the relaxed shape: 2.770 eV

20
positions, forces
C -2.384 -0.496 1.016 6.764 6.267 -1.946
C -1.225 -0.331 -0.156 -0.781 2.421 3.306
C -1.244 0.847 -1.149 3.315 -1.007 2.767
C 0.363 0.846 -0.940 -0.471 1.151 -4.427
C 0.239 0.123 0.308 -1.706 -6.705 -4.660
S 1.290 -1.383 0.572 -0.181 3.287 2.701
C 2.799 -0.357 0.701 -1.127 0.108 1.249
O 1.295 -1.951 -0.731 0.330 -2.186 -3.309
H -2.009 -1.166 1.624 0.715 -3.626 3.163
H -2.428 0.536 1.466 0.418 -1.048 0.141
H -3.194 -0.501 0.527 -6.409 -1.540 -3.105
H -1.093 -1.136 -0.777 0.063 -2.522 -0.970
H -1.630 1.739 -0.824 -1.087 2.040 1.170
H -1.628 0.626 -2.054 -0.954 -0.709 -3.147
H 0.822 1.859 -0.988 -0.005 -0.864 0.180
H 0.730 0.186 -1.790 0.081 0.804 1.158
H 0.205 0.667 1.063 -0.225 4.713 6.991
H 3.599 -1.027 0.859 1.081 -0.655 -0.260
H 2.746 0.274 1.621 -0.181 -0.212 -0.879
H 2.826 0.184 -0.231 0.361 0.285 -0.122

**FC(F)(F)[C@H]1CCC=C[C@@H]1Br**

Energy above the relaxed shape: 0.331 eV

19
positions, forces
F 0.010 2.792 0.422 0.120 0.382 0.823
C -0.170 1.821 -0.436 -2.554 0.628 -1.868
F -1.521 1.491 -0.418 1.384 0.103 0.409
F -0.032 2.399 -1.676 0.436 -0.676 0.730
C 0.743 0.673 -0.220 -0.100 -0.838 -1.563
C 0.726 0.111 1.176 -1.072 0.537 0.327
C -0.594 -0.587 1.489 -0.190 -0.832 -1.149
C -1.043 -1.514 0.340 0.217 1.148 1.328
C -0.554 -1.413 -0.881 0.232 -0.942 -2.533
C 0.500 -0.427 -1.330 -0.483 0.043 2.191
Br 2.182 -1.369 -1.644 0.066 -0.053 -0.054
H 1.691 1.106 -0.439 0.964 0.284 -0.030
H 1.511 -0.609 1.229 0.681 -0.382 0.187
H 0.888 0.921 1.902 0.192 -0.350 -0.216
H -0.463 -1.200 2.357 0.038 -0.294 0.627
H -1.390 0.115 1.707 -0.142 0.187 0.007
H -1.827 -2.219 0.554 -0.093 -0.178 0.023
H -0.902 -2.106 -1.715 0.398 0.898 1.285
H 0.249 0.005 -2.272 -0.093 0.335 -0.523

**C=C[C@H](O/C=C\[C@H]1CO1)C(C)C**

Energy above the relaxed shape: 1.629 eV

28
positions, forces
C -0.132 1.854 2.758 4.887 -1.388 -1.494
C 0.574 1.353 1.671 -2.810 1.608 0.578
C -0.101 1.015 0.302 -2.629 -2.743 5.489
O 0.192 -0.379 0.058 0.303 -1.282 -0.469
C -0.398 -1.357 0.838 0.228 2.199 0.407
C -0.379 -2.646 0.597 -0.727 -2.028 -0.144
C 0.149 -3.211 -0.654 -0.307 0.108 0.904
C 0.713 -4.526 -0.707 -0.641 -0.948 1.175
O -0.591 -4.314 -1.213 -0.391 0.550 -0.298
C 0.346 1.788 -0.805 -1.381 2.240 -1.383
C 0.055 3.282 -0.600 -2.161 -1.430 -0.684
C -0.393 1.379 -2.022 1.486 -2.010 -4.340
H 0.449 2.120 3.658 -0.602 -0.116 -0.520
H -1.144 1.815 2.790 -2.871 0.245 0.044
H 1.636 1.326 1.701 0.791 -0.094 -0.046
H -1.246 1.008 0.488 1.548 0.658 -0.462
H -0.846 -1.031 1.754 -0.187 0.520 0.353
H -0.918 -3.341 1.304 0.796 0.948 -0.829
H 0.533 -2.479 -1.301 0.158 0.719 -1.178
H 0.710 -5.080 0.211 0.203 -0.324 0.336
H 1.401 -4.837 -1.425 1.196 -0.164 -1.016
H 1.373 1.556 -0.861 1.455 0.206 -0.591
H 0.586 3.612 0.180 2.019 1.276 3.273
H 0.475 3.826 -1.420 -0.689 0.450 -0.844
H -1.044 3.469 -0.277 1.701 -0.229 -1.278
H -1.450 1.588 -2.084 -0.357 0.030 0.684
H 0.004 1.872 -3.018 -0.415 -0.660 2.031
H -0.214 0.256 -2.222 -0.604 1.664 0.304